## Enthalpies of homolysis, calculated (isolated molecules, 298.15 K, some bonds left out, ±0.02 eV)

### NCC([SiH3])=S

bond	radicals formed	enthalpy of homolysis (eV)
N-H	[NH]CC([SiH3])=S + [H]	4.377
Si-H	NCC([SiH2])=S + [H]	3.807
C-Si	NC[C]=S + [SiH3]	3.328
C-C	[CH2]N + [SiH3][C]=S	3.080
C-N	[NH2] + [CH2]C([SiH3])=S	2.891
C-H	N[CH]C([SiH3])=S + [H]	2.641

### C#Cc1nocc1CC

bond	radicals formed	enthalpy of homolysis (eV)
C-C	[C]#C + CCc1[c]noc1	6.173
C-H	C#Cc1no[c]c1CC + [H]	5.149
C-C	C#Cc1[c]con1 + [CH2]C	4.883
C-H	C#Cc1nocc1C[CH2] + [H]	4.434
C-H	C#Cc1nocc1[CH]C + [H]	3.945
C-C	C#Cc1nocc1[CH2] + [CH3]	3.457

### COCCCC1CC1

bond	radicals formed	enthalpy of homolysis (eV)
C-H	COCCCC1[CH]C1 + [H]	4.711
C-H	COCCC[C]1CC1 + [H]	4.602
C-H	COC[CH]CC1CC1 + [H]	4.337
C-C	[CH2]CCOC + [CH]1CC1	4.280
C-H	COCC[CH]C1CC1 + [H]	4.231
C-H	[CH2]OCCCC1CC1 + [H]	4.163
C-H	CO[CH]CCC1CC1 + [H]	4.132
C-C	[CH2]COC + [CH2]C1CC1	3.791
C-C	[CH2]OC + [CH2]CC1CC1	3.765
C-O	C[O] + [CH2]CCC1CC1	3.738
C-O	[CH3] + [O]CCCC1CC1	3.637

### O=S(=O)(CO)NCBr

bond	radicals formed	enthalpy of homolysis (eV)
O-H	[O]CS(=O)(=O)NCBr + [H]	4.714
N-H	O=S(=O)(CO)[N]CBr + [H]	4.634
C-H	O=S(=O)(CO)N[CH]Br + [H]	4.215
C-O	[CH2]S(=O)(=O)NCBr + [OH]	4.157
C-H	O=S(=O)([CH]O)NCBr + [H]	4.077
C-N	[NH]S(=O)(=O)CO + [CH2]Br	3.935
N-S	O=[S](=O)CO + [NH]CBr	3.243
C-S	O=[S](=O)NCBr + [CH2]O	3.124
C-Br	[CH2]NS(=O)(=O)CO + [Br]	2.888